Isomers of C7H10O2S2, computed (gas phase, 298.15 K, ±0.2 kcal/mol):

| isomer | ΔH relative to the lowest isomer listed (kcal/mol) |
| --- | --- |
| C=C[C@H](S/C=C/C=O)[S@@](C)=O | 0.0 |
| C=C[C@H](S/C=C/C=O)[S@](C)=O | 0.4 |
| C=C[C@H](S/C=C\C=O)[S@@](C)=O | 0.7 |
| C=C[C@H](S/C=C\C=O)[S@](C)=O | 0.8 |